## Conformers (calculated, isolated molecules, atoms numbered as in the SMILES, hydrogens last, machine-learned potential, ±0.4 kJ/mol)

### O=[N+]([O-])[C@H]1CCc2[nH]nnc2C1

conformer,shape,relative energy (kJ/mol)
1,O1-N2-C4-C5 -56°,0.0
2,O1-N2-C4-C5 -116°,0.5

### O=[N+]([O-])[C@H]1CCc2c(CO)cnnc21

conformer,shape,relative energy (kJ/mol)
1,O1-N2-C4-C5 -61°; C7-C8-C9-O10 49°; C8-C9-O10-H22 64°,0.0
2,O1-N2-C4-C5 -58°; C7-C8-C9-O10 167°; C8-C9-O10-H22 -72°,2.3
3,O1-N2-C4-C5 121°; C7-C8-C9-O10 -175°; C8-C9-O10-H22 -177°,2.3
4,O1-N2-C4-C5 -60°; C7-C8-C9-O10 -54°; C8-C9-O10-H22 177°,2.5
5,O1-N2-C4-C5 -61°; C7-C8-C9-O10 45°; C8-C9-O10-H22 -179°,3.9

### O=[N+]([O-])[C@H]1CCc2cc(B(O)O)cnc2[C@@H]1Cc1nncs1

conformer,shape,relative energy (kJ/mol)
1,O1-N2-C4-C5 -101°; C8-C9-B10-O11 -179°; C9-B10-O11-H29 -180°; C9-B10-O12-H30 180°; C15-C16-C17-C18 -58°,0.0
2,O1-N2-C4-C5 -102°; C8-C9-B10-O11 177°; C9-B10-O11-H29 180°; C9-B10-O12-H30 -1°; C15-C16-C17-C18 178°,3.8
3,O1-N2-C4-C5 -100°; C8-C9-B10-O11 151°; C9-B10-O11-H29 -5°; C9-B10-O12-H30 -5°; C15-C16-C17-C18 -66°,8.1

### O=[N+]([O-])[C@H]1CCc2ccccc21

conformer,shape,relative energy (kJ/mol)
1,O1-N2-C4-C5 157°,0.0
2,O1-N2-C4-C5 156°,4.6

### O=[N+]([O-])[C@H]1CCc2n[nH]cc21

conformer,shape,relative energy (kJ/mol)
1,O1-N2-C4-C5 156°,0.0
2,O1-N2-C4-C5 -37°,6.2

### O=[N+]([O-])[C@H]1CCc2nccnc21

conformer,shape,relative energy (kJ/mol)
1,O1-N2-C4-C5 128°,0.0
2,O1-N2-C4-C5 -58°,4.1